**Calculated heats of reaction (gas phase, 298.15 K, ±2 kJ/mol)**

reaction	ΔH (kJ/mol)	ΔG (kJ/mol)
C=CCC(=O)SC + hydrogen, [H][H] ⇌ CCCC(=O)SC	-130	-93
C=CCC(=O)SC + methane, C ⇌ propene, C=CC + CSC(C)=O	7	-4
CC(S)=C=O + methane, C ⇌ ethane, CC + O=C=CS	17	15
CC(S)=C=O + chlorine, ClCl ⇌ O=C=C(S)CCl + hydrogen chloride, Cl	-117	-115
COCOC(=O)C(C)N + chlorine, ClCl ⇌ CC(N)C(=O)OCOCCl + hydrogen chloride, Cl	-129	-124
COCOC(=O)C(C)N + methane, C ⇌ CC(C)N + COCOC=O	40	31